**Conformers (calculated, gas phase, atoms numbered as in the SMILES, hydrogens last, machine-learned potential, ±0.004 eV)**

CCO[C@H]1CCCC[C@H]1NC:

| conformer | shape | relative energy (eV) |
| --- | --- | --- |
| 1 | C1-C2-O3-C4 176°; C2-O3-C4-C5 76°; C8-C9-N10-C11 -176°; O3 on C4 axial; N10 on C9 equatorial | 0.000 |
| 2 | C1-C2-O3-C4 -179°; C2-O3-C4-C5 84°; C8-C9-N10-C11 -59°; O3 on C4 axial; N10 on C9 equatorial | 0.008 |
| 3 | C1-C2-O3-C4 84°; C2-O3-C4-C5 87°; C8-C9-N10-C11 -74°; O3 on C4 equatorial; N10 on C9 axial | 0.046 |
| 4 | C1-C2-O3-C4 -71°; C2-O3-C4-C5 109°; C8-C9-N10-C11 -168°; O3 on C4 axial; N10 on C9 equatorial | 0.074 |
| 5 | C1-C2-O3-C4 -178°; C2-O3-C4-C5 88°; C8-C9-N10-C11 -168°; O3 on C4 axial; N10 on C9 equatorial | 0.117 |

CO[C@]1(P(C)C)Cc2ncnnc2C[C@]1(NO)N(C)C[C@H](O)CO:

| conformer | shape | relative energy (eV) |
| --- | --- | --- |
| 1 | C1-O2-C3-P4 106°; O2-C3-P4-C5 -48°; C14-C15-N16-O17 -177°; C15-N16-O17-H40 -49°; C14-C15-N18-C19 -176°; hydrogen bond O17-H···O2 1.87 Å | 0.000 |
| 2 | C1-O2-C3-P4 95°; O2-C3-P4-C5 -163°; C14-C15-N16-O17 46°; C15-N16-O17-H40 129°; C14-C15-N18-C19 176°; hydrogen bond O22-H···N18 2.18 Å | 0.121 |
| 3 | C1-O2-C3-P4 89°; O2-C3-P4-C5 -119°; C14-C15-N16-O17 149°; C15-N16-O17-H40 116°; C14-C15-N18-C19 -72° | 0.124 |
| 4 | C1-O2-C3-P4 66°; O2-C3-P4-C5 51°; C14-C15-N16-O17 40°; C15-N16-O17-H40 -121°; C14-C15-N18-C19 -62°; hydrogen bond O22-H···N18 2.12 Å; hydrogen bond O24-H···O22 2.24 Å | 0.187 |
| 5 | C1-O2-C3-P4 -48°; O2-C3-P4-C5 58°; C14-C15-N16-O17 -62°; C15-N16-O17-H40 123°; C14-C15-N18-C19 -35°; hydrogen bond O24-H···O17 2.15 Å | 0.200 |

CO[C@]1(P(C)C)Cc2ncnnc2C[C@]1(NO)N(C)C[C@@H](O)CO:

| conformer | shape | relative energy (eV) |
| --- | --- | --- |
| 1 | C1-O2-C3-P4 101°; O2-C3-P4-C5 -142°; C14-C15-N16-O17 -168°; C15-N16-O17-H40 34°; C14-C15-N18-C19 50°; hydrogen bond O17-H···N18 1.99 Å | 0.000 |
| 2 | C1-O2-C3-P4 50°; O2-C3-P4-C5 -94°; C14-C15-N16-O17 -49°; C15-N16-O17-H40 117°; C14-C15-N18-C19 83° | 0.009 |
| 3 | C1-O2-C3-P4 80°; O2-C3-P4-C5 16°; C14-C15-N16-O17 -66°; C15-N16-O17-H40 -34°; C14-C15-N18-C19 161°; hydrogen bond O17-H···N18 2.09 Å | 0.078 |
| 4 | C1-O2-C3-P4 68°; O2-C3-P4-C5 160°; C14-C15-N16-O17 -46°; C15-N16-O17-H40 -93°; C14-C15-N18-C19 -65°; hydrogen bond O17-H···O22 1.86 Å; hydrogen bond O22-H···O24 2.13 Å; hydrogen bond O24-H···N18 1.90 Å | 0.149 |
| 5 | C1-O2-C3-P4 84°; O2-C3-P4-C5 -106°; C14-C15-N16-O17 -178°; C15-N16-O17-H40 31°; C14-C15-N18-C19 60°; hydrogen bond O17-H···N18 2.19 Å; hydrogen bond O24-H···O22 2.21 Å | 0.168 |

CO[C@]1(P(C)C)Cc2ncnnc2C[C@@]1(NO)N(C)C[C@H](O)CO:

| conformer | shape | relative energy (eV) |
| --- | --- | --- |
| 1 | C1-O2-C3-P4 79°; O2-C3-P4-C5 15°; C14-C15-N16-O17 -50°; C15-N16-O17-H40 124°; C14-C15-N18-C19 -169°; hydrogen bond N16-H···O2 2.25 Å; hydrogen bond O22-H···N18 2.27 Å | 0.000 |
| 2 | C1-O2-C3-P4 149°; O2-C3-P4-C5 36°; C14-C15-N16-O17 -40°; C15-N16-O17-H40 -138°; C14-C15-N18-C19 -41° | 0.218 |

CO[C@]1(P(C)C)Cc2ncnnc2C[C@@]1(NO)N(C)C[C@@H](O)CO:

| conformer | shape | relative energy (eV) |
| --- | --- | --- |
| 1 | C1-O2-C3-P4 104°; O2-C3-P4-C5 -53°; C14-C15-N16-O17 70°; C15-N16-O17-H40 -122°; C14-C15-N18-C19 -176°; hydrogen bond O22-H···O17 2.19 Å; hydrogen bond O22-H···N18 2.16 Å | 0.000 |
| 2 | C1-O2-C3-P4 140°; O2-C3-P4-C5 -55°; C14-C15-N16-O17 -59°; C15-N16-O17-H40 124°; C14-C15-N18-C19 -38°; hydrogen bond O22-H···N18 2.27 Å; hydrogen bond O24-H···O22 2.21 Å | 0.033 |
| 3 | C1-O2-C3-P4 82°; O2-C3-P4-C5 3°; C14-C15-N16-O17 69°; C15-N16-O17-H40 -124°; C14-C15-N18-C19 -27°; hydrogen bond O22-H···O24 2.16 Å; hydrogen bond O24-H···N18 2.04 Å | 0.053 |
| 4 | C1-O2-C3-P4 77°; O2-C3-P4-C5 19°; C14-C15-N16-O17 66°; C15-N16-O17-H40 58°; C14-C15-N18-C19 -167°; hydrogen bond O22-H···O24 2.25 Å | 0.100 |
| 5 | C1-O2-C3-P4 -41°; O2-C3-P4-C5 -58°; C14-C15-N16-O17 71°; C15-N16-O17-H40 -122°; C14-C15-N18-C19 56°; hydrogen bond O22-H···O24 2.19 Å | 0.344 |

CCc1ccc2ccc(S(C)(=O)=O)nc2c1:

| conformer | shape | relative energy (eV) |
| --- | --- | --- |
| 1 | C1-C2-C3-C4 -74°; C8-C9-S10-C11 -139° | 0.000 |
| 2 | C1-C2-C3-C4 79°; C8-C9-S10-C11 143° | 0.001 |
| 3 | C1-C2-C3-C4 -79°; C8-C9-S10-C11 -155° | 0.004 |
| 4 | C1-C2-C3-C4 -73°; C8-C9-S10-C11 157° | 0.004 |